Isomers (calculated, isolated molecules, 298.15 K):

C7H8BNO3 (±0.5 kcal/mol):

isomer: enthalpy above the lowest of these (kcal/mol)
O=C(NB(O)O)c1ccccc1: 0.0
O=C(CB(O)O)c1cccnc1: 38.6
NC(=O)c1ccc(B(O)O)cc1: 22.5
CC(=O)c1cccc(B(O)O)n1: 35.2

C13H23NS (±0.2 kcal/mol):

N[C@H]1CCC[C@@H]2CCC[C@]23CSCC[C@@H]13: 8.1
N[C@H]1CCC[C@H]2CCC[C@]23CSCC[C@@H]13: 1.6
N[C@H]1CCC[C@@H]2CCC[C@]23CSCC[C@H]13: 0.0
N[C@H]1CCC[C@H]2CCC[C@@]23CSCC[C@@H]13: 2.6

C8H12 (±0.18 kcal/mol):

C=CC(=C)/C=C/CC: 0.0
C=CC(=C)/C=C\CC: 1.0

C6H12N2O2 (±0.2 kcal/mol):

OCN1CCC[C@H]1/C=N\O: 0.0
OCN1CCC[C@H]1/C=N/O: 0.4

C7H13NS (±0.19 kcal/mol):

CS/C=C/[C@H]1C[C@H]1CN: 0.8
CS/C=C\[C@H]1C[C@@H]1CN: 0.0
CS/C=C\[C@H]1C[C@H]1CN: 0.3
CS/C=C/[C@H]1C[C@@H]1CN: 1.6

C11H18O2S (±0.2 kcal/mol):

CC(C)(C)[C@@H]1C=C[C@@H](S(C)(=O)=O)C=C1: 0.0
CC(C)(C)[C@@H]1C=C[C@H](S(C)(=O)=O)C=C1: 0.0